# Vibrations, calculated (isolated molecules, harmonic)

## C[C@@H]([C@H]1OCS[C@H]1OC(F)(F)F)N1CCOC1, C9H14F3NO3S

Frequencies (harmonic, cm-1): 29, 34, 53, 71, 83, 94, 128, 153, 166, 180, 191, 228, 249, 302, 323, 340, 377, 432, 485, 498, 501, 546, 599, 628, 635, 663, 688, 734, 765, 812, 861, 883, 912, 935, 963, 972, 978, 1002, 1014, 1044, 1082, 1091, 1122, 1130, 1134, 1169, 1173, 1183, 1188, 1212, 1227, 1229, 1248, 1257, 1264, 1273, 1307, 1313, 1331, 1348, 1355, 1368, 1388, 1393, 1418, 1420, 1432, 1504, 1512, 1517, 1527, 1533, 1548, 2935, 2948, 2966, 3001, 3038, 3044, 3053, 3100, 3123, 3124, 3138, 3138, 3150, 3162
Zero-point energy: 6.613 eV
Entropy at 298.15 K (vibrations below 60 cm^-1 counted as 60): 545.9 J/(mol K)
Rotational constants (GHz): 0.744, 0.247, 0.204

## C[C@@H](/C=C/[C@]1([N+](=O)[O-])COC[C@@H]1F)c1ccc(Cl)cn1, C13H14ClFN2O3

Frequencies (harmonic, cm-1): 9, 21, 34, 38, 56, 80, 92, 105, 139, 150, 178, 216, 237, 259, 271, 295, 319, 331, 360, 374, 408, 426, 429, 442, 509, 535, 554, 624, 644, 666, 721, 751, 767, 782, 822, 846, 855, 866, 895, 929, 935, 946, 956, 981, 994, 1034, 1037, 1050, 1088, 1094, 1122, 1134, 1139, 1146, 1151, 1194, 1209, 1228, 1247, 1259, 1267, 1290, 1313, 1321, 1328, 1352, 1354, 1372, 1378, 1386, 1405, 1413, 1414, 1500, 1501, 1503, 1511, 1515, 1609, 1612, 1628, 1716, 3037, 3042, 3054, 3058, 3123, 3127, 3132, 3154, 3157, 3163, 3163, 3187, 3193, 3213
Zero-point energy: 7.096 eV
Entropy at 298.15 K (vibrations below 60 cm^-1 counted as 60): 594.4 J/(mol K)
Rotational constants (GHz): 0.643, 0.132, 0.122

## C[C@@H](/C=C/c1ccc2nnsc2c1)Oc1ccnnc1, C14H12N4OS

Frequencies (harmonic, cm-1): 12, 24, 44, 68, 87, 112, 147, 179, 186, 195, 237, 256, 262, 315, 342, 390, 400, 405, 435, 469, 501, 524, 536, 557, 591, 618, 627, 650, 672, 745, 755, 757, 776, 822, 832, 844, 847, 871, 895, 912, 933, 939, 977, 980, 980, 998, 1010, 1056, 1060, 1083, 1122, 1133, 1148, 1182, 1204, 1235, 1256, 1287, 1297, 1304, 1328, 1335, 1343, 1362, 1383, 1391, 1408, 1416, 1442, 1479, 1491, 1494, 1505, 1593, 1609, 1621, 1643, 1709, 3013, 3052, 3137, 3144, 3157, 3164, 3190, 3192, 3193, 3199, 3217, 3226
Zero-point energy: 6.541 eV
Entropy at 298.15 K (vibrations below 60 cm^-1 counted as 60): 552.0 J/(mol K)
Rotational constants (GHz): 0.548, 0.145, 0.123

## C[C@@H](/C=C\c1ccc2nnsc2c1)Oc1ccnnc1, C14H12N4OS

Frequencies (harmonic, cm-1): 20, 26, 45, 64, 76, 113, 167, 175, 202, 216, 230, 263, 297, 343, 359, 367, 398, 424, 440, 478, 500, 509, 535, 571, 585, 615, 638, 664, 679, 712, 751, 758, 768, 784, 839, 847, 851, 861, 898, 911, 932, 945, 968, 981, 984, 1003, 1010, 1059, 1077, 1091, 1126, 1132, 1145, 1161, 1206, 1207, 1245, 1261, 1293, 1298, 1329, 1340, 1343, 1381, 1386, 1408, 1418, 1430, 1448, 1478, 1491, 1495, 1505, 1586, 1609, 1620, 1644, 1695, 3049, 3066, 3132, 3140, 3150, 3168, 3186, 3187, 3193, 3202, 3217, 3221
Zero-point energy: 6.548 eV
Entropy at 298.15 K (vibrations below 60 cm^-1 counted as 60): 547.9 J/(mol K)
Rotational constants (GHz): 0.526, 0.178, 0.160

## C[C@@](/C=C/c1cccnn1)(c1ccnnc1)n1cnnn1, C13H12N8

Frequencies (harmonic, cm-1): 22, 35, 40, 55, 59, 81, 95, 120, 194, 223, 240, 248, 256, 292, 323, 336, 367, 374, 378, 422, 467, 526, 576, 593, 638, 648, 674, 694, 731, 735, 763, 772, 802, 829, 866, 875, 881, 894, 953, 960, 982, 983, 997, 1006, 1010, 1016, 1033, 1042, 1067, 1069, 1089, 1103, 1115, 1118, 1140, 1163, 1168, 1184, 1201, 1204, 1234, 1242, 1290, 1307, 1321, 1332, 1346, 1391, 1417, 1428, 1431, 1468, 1481, 1495, 1501, 1506, 1594, 1596, 1624, 1632, 1709, 3059, 3144, 3160, 3164, 3173, 3186, 3192, 3194, 3201, 3209, 3217, 3296
Zero-point energy: 6.774 eV
Entropy at 298.15 K (vibrations below 60 cm^-1 counted as 60): 565.0 J/(mol K)
Rotational constants (GHz): 0.434, 0.214, 0.164

## C[C@@](/C=C\c1cccnn1)(c1ccnnc1)n1cnnn1, C13H12N8

Frequencies (harmonic, cm-1): 29, 38, 54, 64, 72, 81, 98, 136, 197, 213, 246, 277, 293, 297, 331, 338, 375, 379, 410, 442, 505, 542, 556, 591, 637, 660, 678, 692, 730, 738, 757, 768, 771, 816, 850, 865, 872, 882, 952, 960, 966, 982, 996, 1002, 1006, 1013, 1032, 1035, 1067, 1068, 1089, 1094, 1111, 1118, 1136, 1150, 1174, 1183, 1199, 1209, 1239, 1249, 1262, 1313, 1317, 1326, 1390, 1414, 1421, 1427, 1436, 1476, 1481, 1491, 1501, 1505, 1592, 1596, 1626, 1632, 1697, 3056, 3139, 3147, 3164, 3166, 3173, 3194, 3194, 3203, 3209, 3219, 3302
Zero-point energy: 6.780 eV
Entropy at 298.15 K (vibrations below 60 cm^-1 counted as 60): 554.8 J/(mol K)
Rotational constants (GHz): 0.521, 0.285, 0.258